# Reaction energies (calculated, gas phase, 298.15 K, from a machine-learned potential, ±2 kJ/mol)

| reaction | type | reaction enthalpy (kJ/mol) | ΔG (kJ/mol) | log10 K |
| --- | --- | --- | --- | --- |
| O=Cc1nc(O)cs1 + water, O ⇌ Oc1csc(C(O)O)n1 | hydration of the carbonyl group | -16.5 | 29.9 | -5.2 |
| NCC1CCC(N)C1 + chlorine, ClCl ⇌ NCC1CC(N)CC1Cl + hydrogen chloride, Cl | chlorination of a saturated carbon | -134.9 | -131.8 | 23.1 |
| trimethyl phosphite, COP(OC)OC + chlorine, ClCl ⇌ COP(OC)OCCl + hydrogen chloride, Cl | chlorination of a saturated carbon | -129.0 | -125.1 | 21.9 |